Conformers (computed, gas phase, atoms numbered as in the SMILES, hydrogens last, ±0.004 eV)

**C=Cc1ccc(B(O)O)cc1**

| conformer | shape | relative energy (eV) |
| --- | --- | --- |
| 1 | C1-C2-C3-C4 171°; C5-C6-B7-O8 1°; C6-B7-O8-H17 180°; C6-B7-O9-H18 1° | 0.000 |
| 2 | C1-C2-C3-C4 174°; C5-C6-B7-O8 -1°; C6-B7-O8-H17 180°; C6-B7-O9-H18 180° | 0.086 |
| 3 | C1-C2-C3-C4 173°; C5-C6-B7-O8 2°; C6-B7-O8-H17 0°; C6-B7-O9-H18 0° | 0.129 |

**C#CC[C@@H](O)NC(C)=O**

| conformer | shape | relative energy (eV) |
| --- | --- | --- |
| 1 | C2-C3-C4-O5 -73°; C3-C4-O5-H14 -175°; C3-C4-N6-C7 178°; C4-N6-C7-C8 174°; hydrogen bond O5-H···O9 2.22 Å | 0.000 |
| 2 | C2-C3-C4-O5 -72°; C3-C4-O5-H14 -175°; C3-C4-N6-C7 180°; C4-N6-C7-C8 171°; hydrogen bond O5-H···O9 2.22 Å | 0.005 |
| 3 | C2-C3-C4-O5 174°; C3-C4-O5-H14 71°; C3-C4-N6-C7 -72°; C4-N6-C7-C8 177°; hydrogen bond O5-H···O9 1.99 Å | 0.037 |
| 4 | C2-C3-C4-O5 59°; C3-C4-O5-H14 -49°; C3-C4-N6-C7 79°; C4-N6-C7-C8 174° | 0.116 |
| 5 | C2-C3-C4-O5 -64°; C3-C4-O5-H14 58°; C3-C4-N6-C7 168°; C4-N6-C7-C8 -16° | 0.129 |

**O=N[C@@H](CCl)B(O)O**

| conformer | shape | relative energy (eV) |
| --- | --- | --- |
| 1 | O1-N2-C3-C4 166°; N2-C3-C4-Cl5 -69°; N2-C3-B6-O7 -137°; C3-B6-O7-H12 -178°; C3-B6-O8-H13 -1°; hydrogen bond O8-H···O1 2.12 Å | 0.000 |
| 2 | O1-N2-C3-C4 -48°; N2-C3-C4-Cl5 -65°; N2-C3-B6-O7 -43°; C3-B6-O7-H12 3°; C3-B6-O8-H13 177°; hydrogen bond O7-H···O1 2.16 Å | 0.090 |
| 3 | O1-N2-C3-C4 154°; N2-C3-C4-Cl5 72°; N2-C3-B6-O7 -175°; C3-B6-O7-H12 178°; C3-B6-O8-H13 179° | 0.240 |